Proton affinities (computed, isolated molecules, 298.15 K, ±0.02 eV)

**CC(=O)Oc1nc(C(N)=O)c[nH]1**

ion formed	atom	proton affinity (eV)
CC(=O)Oc1[nH]cc(C(N)=O)[nH+]1	N	9.676
CC(=O)Oc1nc(C(N)=[OH+])c[nH]1	O	9.539

**O=P(O)(O)Oc1ccco1**

ion formed	atom	proton affinity (eV)
OP(O)(=[OH+])Oc1ccco1	O	8.739
O=P(O)([OH2+])Oc1ccco1	O	7.426
O=P(O)(O)[OH+]c1ccco1	O	7.318